Relaxed molecules: calculated positions (pm); atoms in the order of the SMILES, hydrogens last

atom x y z
C1 271.8 -56.1 66.4
C2 142.8 -93.3 -4.0
C3 45.3 21.1 -14.7
O4 63.2 127.6 40.0
C5 -78.2 -3.0 -99.7
C6 -192.7 87.8 -59.4
C7 -242.6 52.9 77.8
O8 -203.9 -35.1 147.4
Cl9 -374.5 159.8 131.6
H10 337.4 -142.4 74.3
H11 251.4 -18.5 166.4
H12 324.3 22.4 12.2
H13 90.2 -173.3 48.9
H14 161.0 -131.7 -104.7
H15 -50.0 16.9 -203.4
H16 -106.9 -107.9 -94.0
H17 -277.1 80.7 -128.0
H18 -161.5 192.0 -57.1

Bonds of each atom but hydrogen, with their lengths:
C1: C2 151.6, H10 108.7, H11 108.8, H12 108.9
C2: C1 151.6, C3 150.7, H13 109.4, H14 109.3
C3: C2 150.7, O4 121.1, C5 151.8
O4: C3 121.1
C5: C3 151.8, C6 151.6, H15 109.3, H16 108.9
C6: C5 151.6, C7 150.1, H17 109.0, H18 108.8
C7: C6 150.1, O8 118.7, Cl9 178.1
O8: C7 118.7
Cl9: C7 178.1

Double bonds: C3=O4, C7=O8

SMILES: CCC(=O)CCC(=O)Cl


atom x y z
C1 184.0 -16.3 -50.1
C2 66.8 -111.9 -34.7
C3 -66.9 -40.2 -30.8
O4 -167.1 -141.8 -28.3
C5 -80.2 47.6 89.8
C6 -98.6 178.8 87.8
F7 -105.4 248.2 -27.2
H8 190.4 52.2 34.3
H9 174.2 43.6 -140.7
H10 278.0 -70.9 -56.1
H11 63.5 -182.3 -117.9
H12 76.8 -170.9 56.6
H13 -77.4 20.6 -121.0
H14 -252.7 -98.8 -23.0
H15 -75.9 -0.1 186.9
H16 -109.4 242.4 174.5

Bonds of each atom but hydrogen, with their lengths:
C1: C2 152.0, H8 108.9, H9 109.1, H10 108.9
C2: C1 152.0, C3 151.8, H11 109.0, H12 109.2
C3: C2 151.8, O4 142.7, C5 149.8, H13 109.3
O4: C3 142.7, H14 95.9
C5: C3 149.8, C6 132.5, H15 108.3
C6: C5 132.5, F7 134.5, H16 108.1
F7: C6 134.5

Double bond: C5=C6

C3 [C@@H]: H13, O4, C5 clockwise seen from C2
C5=C6 Z: C3 and F7 on the same side

SMILES: CC[C@@H](O)/C=C\F


atom x y z
C1 -325.7 286.4 37.5
C2 -271.2 168.9 3.6
C3 -142.6 125.9 53.7
C4 -84.0 9.6 23.2
F5 -143.7 -78.0 -60.2
C6 48.7 -34.1 73.6
O7 106.6 32.1 157.7
P8 115.8 -195.7 11.2
C9 287.5 -172.6 69.7
C10 134.3 -153.9 -167.2
H11 -274.7 354.3 104.3
H12 -422.1 316.7 -0.5
H13 -323.5 101.9 -63.3
H14 -87.2 189.8 121.3
H15 328.0 -76.0 40.1
H16 348.9 -252.7 28.5
H17 289.6 -179.6 178.2
H18 192.6 -233.2 -213.8
H19 185.8 -59.0 -182.2
H20 36.8 -150.8 -215.0

Bonds of each atom but hydrogen, with their lengths:
C1: C2 133.9, H11 108.0, H12 108.0
C2: C1 133.9, C3 144.6, H13 108.2
C3: C2 144.6, C4 133.8, H14 108.3
C4: C3 133.8, F5 134.9, C6 148.5
F5: C4 134.9
C6: C4 148.5, O7 121.7, P8 185.8
O7: C6 121.7
P8: C6 185.8, C9 182.9, C10 184.2
C9: P8 182.9, H15 108.8, H16 109.0, H17 108.7
C10: P8 184.2, H18 108.9, H19 109.0, H20 108.6

Double bonds: C1=C2, C3=C4, C6=O7

C3=C4 Z: C2 and F5 on the same side

SMILES: C=C/C=C(\F)C(=O)P(C)C